## Computed enthalpies of isomers of C12H16BNO3 (isolated molecules, 298.15 K, from a machine-learned potential, ±1.1 kJ/mol)

| isomer | enthalpy above the lowest of these (kJ/mol) |
| --- | --- |
| C=C[C@H](N/C=C\c1ccc(OC)cc1)B(O)O | 5 |
| C=C[C@H](N/C=C/c1ccc(OC)cc1)B(O)O | 0 |